# Electron affinities of radicals (computed, isolated molecules, 298.15 K, ±2 kJ/mol)

radical: anion, electron affinity (kJ/mol)
[O]Cc1cnc([N+](=O)[O-])nc1: O=[N+]([O-])c1ncc(C[O-])cn1, 293
[O]c1cnc([N+](=O)[O-])nc1: O=[N+]([O-])c1ncc([O-])cn1, 365
[O]Cc1cnc(-c2ccccc2)nc1: [O-]Cc1cnc(-c2ccccc2)nc1, 251
[O]Cc1cnc(C(F)(F)F)nc1: [O-]Cc1cnc(C(F)(F)F)nc1, 279
[O]Cc1cnc(Cc2ccccc2)nc1: [O-]Cc1cnc(Cc2ccccc2)nc1, 247
[O]Cc1cnc(Cl)nc1: [O-]Cc1cnc(Cl)nc1, 267
[O]Cc1cnc(O)nc1: [O-]Cc1cnc(O)nc1, 246
[O]c1ncc(CO)cn1: [O-]c1ncc(CO)cn1, 328
[O]Cc1cncnc1: [O-]Cc1cncnc1, 246
[O]Cc1ncc(-c2ccccc2)cn1: [O-]Cc1ncc(-c2ccccc2)cn1, 205
[O]Cc1ncc(Br)cn1: [O-]Cc1ncc(Br)cn1, 220